# Vibrations of CN(C)CC(=O)OCCO, C6H13NO3, calculated (isolated molecules, harmonic)

Vibrational wavenumbers, cm⁻¹: 32, 34, 63, 79, 155, 193, 240, 261, 271, 308, 349, 381, 401, 435, 475, 524, 631, 731, 848, 889, 914, 970, 1012, 1067, 1072, 1076, 1114, 1124, 1135, 1178, 1211, 1245, 1270, 1288, 1312, 1322, 1386, 1394, 1414, 1443, 1447, 1470, 1488, 1493, 1505, 1506, 1508, 1510, 1518, 1798, 2948, 2953, 2979, 3028, 3067, 3076, 3078, 3081, 3113, 3126, 3128, 3129, 3807
Zero-point energy: 124.4 kcal/mol
Entropy at 298.15 K (vibrations below 60 cm^-1 counted as 60): 447.3 J/(mol K)
Rotational constants (GHz): 1.876, 0.805, 0.647